Conformers of C1CN[C@H]2C[C@@H]3CCC[C@@]32C1, computed (isolated molecules, atoms numbered as in the SMILES, hydrogens last, ±0.1 kcal/mol):

conformer: shape | ΔE (kcal/mol)
1: differs in other angles | 0.00
2: differs in other angles | 0.26
3: C5 on C4 axial; C9 on C10 axial; C6 on C10 axial | 1.29
4: differs in other angles | 2.41